**Computed geometry and vibrations of CC(=O)c1ccncc1C, C8H9NO (isolated molecules, Å, at the energy minimum)**

19
CC(=O)c1ccncc1C
C -1.364 1.420 1.472
H -1.728 2.357 1.872
C -0.377 1.404 0.499
C 1.169 0.171 -1.038
N -1.917 0.310 1.962
H 2.249 1.261 -2.499
C -1.473 -0.848 1.475
C 0.089 0.186 0.002
H 0.025 2.340 0.142
H -1.940 -1.739 1.881
C -0.100 -2.381 0.070
H 1.944 2.175 -1.010
C 1.519 1.469 -1.723
H -0.160 -2.487 -1.011
H 0.925 -2.618 0.346
C -0.476 -0.996 0.506
H 0.633 1.932 -2.157
O 1.753 -0.854 -1.323
H -0.770 -3.103 0.535

Harmonic vibrations (cm^-1): 30, 127, 186, 211, 230, 231, 334, 386, 418, 453, 483, 587, 609, 619, 724, 759, 829, 840, 942, 968, 991, 1027, 1043, 1066, 1094, 1098, 1215, 1228, 1256, 1294, 1330, 1394, 1426, 1435, 1479, 1486, 1489, 1492, 1525, 1598, 1635, 1747, 3049, 3052, 3121, 3130, 3133, 3161, 3167, 3181, 3216
Zero-point energy: 4.186 eV
Entropy at 298.15 K (vibrations below 60 cm^-1 counted as 60): 390.7 J/(mol K)
Rotational constants (GHz): 2.217, 1.200, 0.790